## Conformers (computed, isolated molecules, atoms numbered as in the SMILES, hydrogens last, from a machine-learned potential, ±0.4 kJ/mol)

### ON[C@H]1NC[C@@H]2CCCCC[C@@]2(Cc2cccc3ncsc23)N1

| conformer | shape | energy above the lowest (kJ/mol) |
| --- | --- | --- |
| 1 | H24-O1-N2-C3 -96°; O1-N2-C3-N4 75°; C11-C12-C13-C14 52°; C12-C13-C14-C15 -95°; N2 on C3 equatorial; C7 on C6 equatorial; C11 on C12 equatorial; C13 on C12 axial | 0.0 |
| 2 | H24-O1-N2-C3 -97°; O1-N2-C3-N4 76°; C11-C12-C13-C14 60°; C12-C13-C14-C15 78°; N2 on C3 equatorial; C7 on C6 equatorial; C11 on C12 equatorial; C13 on C12 axial | 2.8 |
| 3 | H24-O1-N2-C3 -127°; O1-N2-C3-N4 -62°; C11-C12-C13-C14 40°; C12-C13-C14-C15 -102°; N2 on C3 equatorial; C7 on C6 equatorial; C11 on C12 equatorial; C13 on C12 axial | 6.5 |
| 4 | H24-O1-N2-C3 -103°; O1-N2-C3-N4 85°; C11-C12-C13-C14 46°; C12-C13-C14-C15 -98°; N2 on C3 equatorial; C7 on C6 equatorial; C11 on C12 equatorial; C13 on C12 axial | 11.0 |
| 5 | H24-O1-N2-C3 -40°; O1-N2-C3-N4 57°; C11-C12-C13-C14 60°; C12-C13-C14-C15 0°; N2 on C3 equatorial; C7 on C6 equatorial; C11 on C12 equatorial; C13 on C12 axial; hydrogen bond O1-H···N4 2.18 Å | 14.9 |

### ON[C@H]1NC[C@H]2NCN[C@@H]2N1

| conformer | shape | energy above the lowest (kJ/mol) |
| --- | --- | --- |
| 1 | H12-O1-N2-C3 67°; O1-N2-C3-N4 165°; N2 on C3 axial; N7 on C6 equatorial; N9 on C10 equatorial | 0.0 |
| 2 | H12-O1-N2-C3 -124°; O1-N2-C3-N4 -174°; N2 on C3 axial; N7 on C6 equatorial; N9 on C10 equatorial | 5.1 |
| 3 | H12-O1-N2-C3 -90°; O1-N2-C3-N4 72°; N2 on C3 axial; N7 on C6 equatorial; N9 on C10 equatorial | 7.8 |
| 4 | H12-O1-N2-C3 -132°; O1-N2-C3-N4 -56° | 14.9 |
| 5 | H12-O1-N2-C3 122°; O1-N2-C3-N4 65° | 16.3 |

### ON[C@H]1NC[C@@H]2NCN[C@H]2N1

| conformer | shape | energy above the lowest (kJ/mol) |
| --- | --- | --- |
| 1 | H12-O1-N2-C3 124°; O1-N2-C3-N4 172°; N2 on C3 equatorial; N7 on C6 equatorial; N9 on C10 equatorial | 0.0 |
| 2 | H12-O1-N2-C3 -40°; O1-N2-C3-N4 57°; N2 on C3 equatorial; N7 on C6 equatorial; N9 on C10 equatorial; hydrogen bond O1-H···N4 2.18 Å | 3.2 |
| 3 | H12-O1-N2-C3 124°; O1-N2-C3-N4 59°; N2 on C3 equatorial; N7 on C6 equatorial; N9 on C10 equatorial | 8.8 |
| 4 | H12-O1-N2-C3 124°; O1-N2-C3-N4 59°; N2 on C3 equatorial; N7 on C6 equatorial; N9 on C10 equatorial | 9.4 |
| 5 | H12-O1-N2-C3 -125°; O1-N2-C3-N4 -179°; N2 on C3 equatorial; N7 on C6 equatorial; N9 on C10 equatorial | 9.8 |